## Computed electron affinities of radicals (gas phase, 298.15 K, from a machine-learned potential, ±0.4 kcal/mol)

radical	anion	electron affinity (kcal/mol)
Cc1nc([NH])co1	Cc1nc([NH-])co1	28.2